## Isomers of C10H11ClF2O, computed (isolated molecules, 298.15 K, from a machine-learned potential, ±3 kJ/mol)

isomer: ΔH relative to the lowest isomer listed (kJ/mol)
- COc1ccc([C@@H](Cl)CC(F)F)cc1: 0.0
- COc1ccc(C[C@@H](Cl)C(F)F)cc1: 8.0